# Proton affinities, calculated (gas phase, 298.15 K, machine-learned potential, ±0.7 kcal/mol)

## CNC1SC1C(C)=O

ion formed: atom; proton affinity (kcal/mol)
C[NH2+]C1SC1C(C)=O: N; 221.3

## CNC1c2c(cc(C(C)=O)c(C=O)c2OC)C1F

CNC1c2c(cc(C(C)=O)c(C=[OH+])c2OC)C1F: O; 221.4
C[NH2+]C1c2c(cc(C(C)=O)c(C=O)c2OC)C1F: N; 218.1

## CNC1c2cc(C(C)C)c(NN)c(S(C)(=O)=O)c2CC1C=O

C[NH2+]C1c2cc(C(C)C)c(NN)c(S(C)(=O)=O)c2CC1C=O: N; 228.2
CNC1c2cc(C(C)C)c([NH2+]N)c(S(C)(=O)=O)c2CC1C=O: N; 225.5
CNC1c2cc(C(C)C)c(N[NH3+])c(S(C)(=O)=O)c2CC1C=O: N; 224.0

## CNC1c2cncc(OC(F)(F)F)c2CC1C(F)F

CNC1c2c[nH+]cc(OC(F)(F)F)c2CC1C(F)F: N; 222.3
C[NH2+]C1c2cncc(OC(F)(F)F)c2CC1C(F)F: N; 221.3
CNC1c2cncc([OH+]C(F)(F)F)c2CC1C(F)F: O; 163.2